Star of single atoms of O and P, P8O12, calculated

Start (Å):
O (-0.03, 6.35, -0.07); O (-1.06, 2.90, -0.05); O (-1.67, 1.07, -0.05); P (-2.26, -0.64, -0.01); P (-2.81, -2.40, 0.01); P (-3.40, -4.07, 0.05); P (-1.66, -3.59, 0.00); O (-0.21, -2.45, 0.03); O (1.27, -1.52, -0.06); O (2.81, -0.52, -0.08); O (4.21, 0.63, -0.02); P (5.82, 1.84, 0.08); P (2.73, 1.95, -0.10); O (0.98, 2.00, 0.16); O (-2.73, 1.92, 0.08); O (-4.61, 2.02, -0.06); P (-4.18, 0.72, -0.01); P (1.69, -3.66, 0.01); O (3.04, -4.77, -0.07); O (2.84, -2.43, 0.02)

Relaxed: P4O2, P2O2, 2 PO2 and 2 O2
Energy released: 38.7 eV, ±2%

Heated to 2200 K, 1.5 ps at each temperature: P2O2, 4 PO2, P2 and O2